Calculated bonds broken and formed (isolated molecules, 298.15 K, bond dissociation enthalpies in kJ/mol, ±2 kJ/mol):

COC1(C)CCS1 + ClCl -> Cl + CC1(OCCl)CCS1; broken H-C in COC1(C)CCS1 402.4, Cl-Cl in ClCl 242.0; formed H-Cl in Cl 431.1, C-Cl in CC1(OCCl)CCS1 343.0; ΔH 644.4 - 774.1 = -129.7 kJ/mol

O=CC(=O)O + C -> CC(=O)C(=O)O + [H][H]; broken C-H in O=CC(=O)O 381.8, C-H in C 438.0; formed C-C in CC(=O)C(=O)O 371.9, H-H in [H][H] 435.4; ΔH 819.8 - 807.3 = 12.5 kJ/mol

CSc1csc(S)n1 + O -> CSc1csc(O)n1 + S; broken C-S in CSc1csc(S)n1 362.3, O-H in O 496.4; formed C-O in CSc1csc(O)n1 472.7, S-H in S 380.5; ΔH 858.7 - 853.2 = 5.5 kJ/mol